Conformers (calculated, gas phase, atoms numbered as in the SMILES, hydrogens last, from a machine-learned potential, ±0.4 kJ/mol):

C[Si](C)(C)[C@@H](CC(F)F)N=O

conformer: shape | energy above the lowest (kJ/mol)
1: C1-Si2-C5-C6 -61°; Si2-C5-C6-C7 -169°; C5-C6-C7-F8 61°; Si2-C5-N10-O11 -110° | 0.00
2: C1-Si2-C5-C6 -55°; Si2-C5-C6-C7 -170°; C5-C6-C7-F8 -179°; Si2-C5-N10-O11 92° | 2.97
3: C1-Si2-C5-C6 -35°; Si2-C5-C6-C7 -72°; C5-C6-C7-F8 -48°; Si2-C5-N10-O11 -109° | 7.20
4: C1-Si2-C5-C6 68°; Si2-C5-C6-C7 -163°; C5-C6-C7-F8 -179°; Si2-C5-N10-O11 96° | 8.00
5: C1-Si2-C5-C6 -151°; Si2-C5-C6-C7 -74°; C5-C6-C7-F8 71°; Si2-C5-N10-O11 96° | 13.20

OCCc1cc(C2CC2)[nH]n1

1: H12-O1-C2-C3 -50°; O1-C2-C3-C4 67°; C2-C3-C4-C5 128°; C5-C6-C7-C8 0°; hydrogen bond O1-H···N11 2.06 Å | 0.00
2: H12-O1-C2-C3 59°; O1-C2-C3-C4 -62°; C2-C3-C4-C5 90°; C5-C6-C7-C8 36° | 6.10
3: H12-O1-C2-C3 59°; O1-C2-C3-C4 -61°; C2-C3-C4-C5 82°; C5-C6-C7-C8 -112° | 6.28
4: H12-O1-C2-C3 -64°; O1-C2-C3-C4 -178°; C2-C3-C4-C5 74°; C5-C6-C7-C8 33° | 10.94
5: H12-O1-C2-C3 -66°; O1-C2-C3-C4 -178°; C2-C3-C4-C5 74°; C5-C6-C7-C8 -105° | 10.98

C[C@@H]1CCC[C@@H]1c1ccccc1

1: C5-C6-C7-C8 150° | 0.00
2: C5-C6-C7-C8 3° | 2.51
3: C5-C6-C7-C8 130° | 3.09
4: C5-C6-C7-C8 113° | 6.01

CC(=O)NCC(=O)C[C@@H](O)[Si](C)(C)C

1: C1-C2-N4-C5 169°; C2-N4-C5-C6 -65°; N4-C5-C6-O7 -24°; C5-C6-C8-C9 -89°; C6-C8-C9-O10 65°; hydrogen bond O10-H···O3 1.87 Å | 0.00
2: C1-C2-N4-C5 -169°; C2-N4-C5-C6 69°; N4-C5-C6-O7 22°; C5-C6-C8-C9 92°; C6-C8-C9-O10 -63°; hydrogen bond O10-H···O3 1.92 Å | 3.30
3: C1-C2-N4-C5 -170°; C2-N4-C5-C6 64°; N4-C5-C6-O7 28°; C5-C6-C8-C9 70°; C6-C8-C9-O10 56°; hydrogen bond O10-H···O3 1.92 Å | 6.65
4: C1-C2-N4-C5 -168°; C2-N4-C5-C6 68°; N4-C5-C6-O7 23°; C5-C6-C8-C9 -174°; C6-C8-C9-O10 59°; hydrogen bond O10-H···O7 2.18 Å | 11.82
5: C1-C2-N4-C5 -178°; C2-N4-C5-C6 -94°; N4-C5-C6-O7 -127°; C5-C6-C8-C9 84°; C6-C8-C9-O10 -57°; hydrogen bond O10-H···O3 1.92 Å | 12.28

N[C@@H](C(=O)O)C(=O)NCC=O

1: H12-N1-C2-C3 118°; N1-C2-C3-O4 -12°; C2-C3-O5-H15 -13°; N1-C2-C6-O7 -177°; C2-C6-N8-C9 180°; hydrogen bond N1-H···O4 2.16 Å; hydrogen bond O5-H···O7 1.75 Å | 0.00
2: H12-N1-C2-C3 119°; N1-C2-C3-O4 -12°; C2-C3-O5-H15 -12°; N1-C2-C6-O7 -179°; C2-C6-N8-C9 171°; hydrogen bond N1-H···O4 2.15 Å; hydrogen bond O5-H···O7 1.76 Å; hydrogen bond N8-H···N1 2.13 Å | 2.81
3: H12-N1-C2-C3 -132°; N1-C2-C3-O4 -175°; C2-C3-O5-H15 0°; N1-C2-C6-O7 15°; C2-C6-N8-C9 -170°; hydrogen bond N1-H···O7 2.08 Å; hydrogen bond O5-H···N1 1.87 Å; hydrogen bond N8-H···O4 2.07 Å | 4.20
4: H12-N1-C2-C3 3°; N1-C2-C3-O4 -12°; C2-C3-O5-H15 -12°; N1-C2-C6-O7 -178°; C2-C6-N8-C9 -179°; hydrogen bond N1-H···O4 2.14 Å; hydrogen bond O5-H···O7 1.76 Å; hydrogen bond N8-H···N1 2.12 Å | 7.28
5: H12-N1-C2-C3 81°; N1-C2-C3-O4 34°; C2-C3-O5-H15 -176°; N1-C2-C6-O7 -162°; C2-C6-N8-C9 179° | 18.36

19
N[C@@H](C(=O)O)C(=O)NCC=O conformer 1, 0.00 kJ/mol
N -1.572 1.236 0.563
C -0.955 0.117 1.241
C -1.961 -1.025 1.470
O -3.139 -0.859 1.304
O -1.443 -2.169 1.894
C 0.282 -0.412 0.518
O 0.888 -1.396 0.949
N 0.647 0.264 -0.568
C 1.792 -0.122 -1.340
C 2.009 0.845 -2.468
O 1.298 1.797 -2.670
H -1.553 2.065 1.136
H -2.546 1.006 0.400
H -0.595 0.385 2.239
H -0.466 -2.120 1.782
H 0.070 1.042 -0.859
H 2.694 -0.154 -0.722
H 1.677 -1.127 -1.756
H 2.873 0.627 -3.115

19
N[C@@H](C(=O)O)C(=O)NCC=O conformer 2, 2.81 kJ/mol
N -1.637 1.206 0.753
C -1.079 0.839 -0.532
C -0.791 2.080 -1.392
O -1.211 3.163 -1.085
O -0.088 1.861 -2.495
C 0.177 -0.020 -0.415
O 0.778 -0.392 -1.424
N 0.555 -0.315 0.830
C 1.606 -1.260 1.066
C 1.150 -2.696 0.916
O 0.013 -3.018 0.693
H -2.561 0.817 0.868
H -1.732 2.216 0.775
H -1.769 0.229 -1.122
H 0.282 0.952 -2.447
H -0.070 0.005 1.556
H 2.416 -1.090 0.355
H 2.014 -1.126 2.069
H 1.949 -3.449 1.030

19
N[C@@H](C(=O)O)C(=O)NCC=O conformer 3, 4.20 kJ/mol
N 2.072 0.415 1.496
C 0.980 0.830 0.635
C 1.512 1.556 -0.605
O 0.785 2.067 -1.420
O 2.832 1.566 -0.692
C 0.134 -0.394 0.248
O 0.251 -1.440 0.864
N -0.721 -0.214 -0.772
C -1.697 -1.220 -1.072
C -2.883 -1.191 -0.131
O -3.026 -0.378 0.744
H 1.922 -0.560 1.740
H 2.090 0.950 2.351
H 0.293 1.527 1.121
H 3.132 1.082 0.110
H -0.743 0.692 -1.216
H -2.060 -1.094 -2.092
H -1.243 -2.210 -1.004
H -3.631 -1.984 -0.306

19
N[C@@H](C(=O)O)C(=O)NCC=O conformer 4, 7.28 kJ/mol
N 0.204 -1.523 1.575
C -0.130 -1.554 0.166
C -1.623 -1.866 -0.040
O -2.306 -2.258 0.867
O -2.078 -1.710 -1.274
C 0.240 -0.266 -0.566
O -0.018 -0.131 -1.763
N 0.857 0.655 0.178
C 1.252 1.933 -0.359
C 0.187 2.992 -0.154
O 0.442 4.162 -0.035
H -0.629 -1.774 2.097
H 0.913 -2.206 1.794
H 0.405 -2.341 -0.374
H -1.396 -1.230 -1.795
H 0.949 0.420 1.157
H 1.397 1.815 -1.434
H 2.184 2.269 0.089
H -0.851 2.616 -0.129

O=C(O)/C=N/OC(=O)COC(F)(F)F

1: O1-C2-O3-H15 -180°; O1-C2-C4-N5 180°; C4-N5-O6-C7 178°; N5-O6-C7-O8 2°; O6-C7-C9-O10 18°; hydrogen bond O3-H···N5 2.08 Å | 0.00
2: O1-C2-O3-H15 180°; O1-C2-C4-N5 180°; C4-N5-O6-C7 -180°; N5-O6-C7-O8 1°; O6-C7-C9-O10 -176°; hydrogen bond O3-H···N5 2.10 Å | 0.11
3: O1-C2-O3-H15 0°; O1-C2-C4-N5 -178°; C4-N5-O6-C7 -179°; N5-O6-C7-O8 -179°; O6-C7-C9-O10 -179° | 0.33
4: O1-C2-O3-H15 0°; O1-C2-C4-N5 180°; C4-N5-O6-C7 180°; N5-O6-C7-O8 180°; O6-C7-C9-O10 -180° | 0.85
5: O1-C2-O3-H15 -180°; O1-C2-C4-N5 180°; C4-N5-O6-C7 179°; N5-O6-C7-O8 -1°; O6-C7-C9-O10 178°; hydrogen bond O3-H···N5 2.09 Å | 1.16

18
O=C(O)/C=N/OC(=O)COC(F)(F)F conformer 1, 0.00 kJ/mol
O -0.412 -4.508 -1.234
C -0.402 -3.710 -0.340
O -0.759 -4.010 0.910
C 0.021 -2.293 -0.573
N -0.005 -1.523 0.439
O 0.409 -0.235 0.088
C 0.344 0.622 1.151
O 0.017 0.337 2.259
C 0.813 2.009 0.757
O 0.827 2.258 -0.641
C -0.331 2.729 -1.139
F -1.370 1.943 -0.835
F -0.622 3.944 -0.667
F -0.217 2.800 -2.447
H -0.673 -3.214 1.457
H 0.321 -1.994 -1.569
H 1.841 2.115 1.093
H 0.198 2.730 1.291

18
O=C(O)/C=N/OC(=O)COC(F)(F)F conformer 2, 0.11 kJ/mol
O 1.141 -2.795 -4.131
C 0.969 -2.650 -2.955
O 1.242 -3.596 -2.055
C 0.421 -1.369 -2.408
N 0.264 -1.308 -1.148
O -0.254 -0.069 -0.770
C -0.432 0.024 0.595
O -0.165 -0.814 1.388
C -1.053 1.381 0.858
O -1.193 1.612 2.245
C -0.174 2.283 2.812
F -0.365 2.300 4.112
F 1.011 1.730 2.550
F -0.109 3.546 2.374
H 1.030 -3.259 -1.172
H 0.186 -0.569 -3.098
H -0.466 2.160 0.371
H -2.053 1.393 0.432

18
O=C(O)/C=N/OC(=O)COC(F)(F)F conformer 3, 0.33 kJ/mol
O -4.083 -0.764 -2.149
C -2.928 -0.736 -1.817
O -1.896 -0.944 -2.642
C -2.525 -0.460 -0.415
N -1.287 -0.397 -0.123
O -1.138 -0.124 1.239
C 0.187 -0.018 1.612
O 0.434 0.204 2.751
C 1.207 -0.214 0.503
O 2.513 -0.102 1.041
C 3.083 1.106 0.897
F 4.218 1.107 1.561
F 3.343 1.385 -0.387
F 2.312 2.096 1.349
H -2.274 -1.107 -3.516
H -3.315 -0.311 0.311
H 1.036 0.492 -0.306
H 1.113 -1.214 0.090

18
O=C(O)/C=N/OC(=O)COC(F)(F)F conformer 4, 0.85 kJ/mol
O 4.439 -1.262 0.567
C 3.361 -0.749 0.424
O 3.147 0.570 0.383
C 2.126 -1.560 0.274
N 1.009 -0.968 0.127
O -0.015 -1.910 0.002
C -1.254 -1.326 -0.158
O -2.198 -2.033 -0.278
C -1.265 0.186 -0.160
O -2.620 0.570 -0.332
C -2.811 1.898 -0.354
F -2.142 2.491 -1.349
F -4.096 2.127 -0.518
F -2.414 2.488 0.778
H 4.011 0.990 0.489
H 2.231 -2.637 0.296
H -0.643 0.561 -0.971
H -0.865 0.562 0.779